Relaxed molecules: computed positions (Å); atoms in the order of the SMILES, hydrogens last

**O=C(O)[C@@H](Cc1ccccc1)Cc1cccs1**

atom x y z
O1 -0.022 0.724 2.041
C2 0.292 0.041 1.099
O3 0.733 -1.220 1.228
C4 0.236 0.499 -0.339
C5 -1.214 0.846 -0.704
C6 -2.143 -0.330 -0.577
C7 -2.900 -0.517 0.578
C8 -3.730 -1.626 0.709
C9 -3.811 -2.563 -0.314
C10 -3.056 -2.386 -1.471
C11 -2.230 -1.277 -1.597
C12 1.140 1.729 -0.503
C13 2.569 1.457 -0.158
C14 3.209 1.705 1.025
C15 4.559 1.256 1.033
C16 4.920 0.669 -0.144
S17 3.623 0.663 -1.264
H18 0.731 -1.416 2.174
H19 0.593 -0.314 -0.972
H20 -1.221 1.220 -1.730
H21 -1.545 1.656 -0.053
H22 -2.836 0.209 1.378
H23 -4.316 -1.756 1.609
H24 -4.457 -3.424 -0.215
H25 -3.115 -3.109 -2.272
H26 -1.648 -1.141 -2.501
H27 0.767 2.517 0.153
H28 1.051 2.085 -1.530
H29 2.719 2.188 1.858
H30 5.229 1.366 1.872
H31 5.873 0.251 -0.417

Double bond: O1=C2
Aromatic bonds: C6:C7, C6:C11, C7:C8, C8:C9, C9:C10, C10:C11, C13:C14, C13:S17, C14:C15, C15:C16, C16:S17

**C#C/C=N/C(=O)CC1CC1**

atom x y z
C1 3.962 0.416 -3.290
C2 3.020 0.592 -2.557
C3 1.948 0.861 -1.653
N4 0.855 0.201 -1.700
C5 -0.134 0.618 -0.762
O6 -0.391 1.781 -0.564
C7 -0.858 -0.538 -0.124
C8 -1.723 -0.124 1.028
C9 -2.098 -1.148 2.058
C10 -1.120 -0.056 2.399
H11 4.776 0.249 -3.950
H12 2.101 1.659 -0.926
H13 -0.116 -1.279 0.183
H14 -1.438 -1.016 -0.919
H15 -2.462 0.628 0.796
H16 -3.086 -1.096 2.490
H17 -1.710 -2.149 1.934
H18 -1.446 0.733 3.059
H19 -0.080 -0.331 2.499

Double bonds: C3=N4, C5=O6
Triple bond: C1#C2

**NC/C=C\[C@@H]1C[C@@H]1c1ccc([N+](=O)[O-])cc1**

atom x y z
N1 0.602 2.106 1.322
C2 1.139 2.222 -0.034
C3 0.097 2.245 -1.112
C4 0.003 1.382 -2.129
C5 0.961 0.276 -2.403
C6 0.459 -1.052 -2.873
C7 1.058 -0.951 -1.494
C8 0.255 -1.076 -0.259
C9 -1.131 -0.886 -0.226
C10 -1.837 -0.983 0.963
C11 -1.145 -1.272 2.130
N12 -1.887 -1.370 3.391
O13 -1.259 -1.650 4.400
O14 -3.092 -1.165 3.355
C15 0.226 -1.471 2.139
C16 0.914 -1.370 0.939
H17 0.018 1.282 1.386
H18 0.007 2.899 1.531
H19 1.829 1.395 -0.198
H20 1.731 3.139 -0.076
H21 -0.655 3.024 -1.027
H22 -0.816 1.496 -2.831
H23 1.916 0.584 -2.809
H24 -0.614 -1.175 -2.934
H25 1.020 -1.590 -3.621
H26 2.059 -1.346 -1.395
H27 -1.669 -0.654 -1.132
H28 -2.905 -0.837 1.000
H29 0.730 -1.690 3.067
H30 1.986 -1.514 0.931

Double bonds: C3=C4, N12=O13
Aromatic bonds: C8:C9, C8:C16, C9:C10, C10:C11, C11:C15, C15:C16